# Conformers, computed (gas phase, atoms numbered as in the SMILES, hydrogens last, ±0.1 kcal/mol)

## O/C=N/CCCl

conformer: shape | energy above the lowest (kcal/mol)
1: H7-O1-C2-N3 -1°; C2-N3-C4-C5 -110°; N3-C4-C5-Cl6 69° | 0.00
2: H7-O1-C2-N3 0°; C2-N3-C4-C5 -180°; N3-C4-C5-Cl6 180° | 2.02
3: H7-O1-C2-N3 180°; C2-N3-C4-C5 108°; N3-C4-C5-Cl6 -70° | 4.75
4: H7-O1-C2-N3 -180°; C2-N3-C4-C5 179°; N3-C4-C5-Cl6 180° | 6.92

## O/C=N\CCCl

1: H7-O1-C2-N3 19°; C2-N3-C4-C5 -98°; N3-C4-C5-Cl6 74° | 0.00
2: H7-O1-C2-N3 0°; C2-N3-C4-C5 -179°; N3-C4-C5-Cl6 -180° | 0.31
3: H7-O1-C2-N3 180°; C2-N3-C4-C5 -180°; N3-C4-C5-Cl6 -180° | 0.72
4: H7-O1-C2-N3 -178°; C2-N3-C4-C5 120°; N3-C4-C5-Cl6 -69° | 1.23
5: H7-O1-C2-N3 -178°; C2-N3-C4-C5 -87°; N3-C4-C5-Cl6 -177° | 1.40

## O/C=N/CCO

1: H7-O1-C2-N3 0°; C2-N3-C4-C5 -129°; N3-C4-C5-O6 -58°; C4-C5-O6-H13 46° | 0.00
2: H7-O1-C2-N3 -1°; C2-N3-C4-C5 -103°; N3-C4-C5-O6 70°; C4-C5-O6-H13 -168° | 1.39
3: H7-O1-C2-N3 -1°; C2-N3-C4-C5 -107°; N3-C4-C5-O6 67°; C4-C5-O6-H13 72° | 2.03
4: H7-O1-C2-N3 0°; C2-N3-C4-C5 -121°; N3-C4-C5-O6 -178°; C4-C5-O6-H13 70° | 2.08
5: H7-O1-C2-N3 0°; C2-N3-C4-C5 180°; N3-C4-C5-O6 -179°; C4-C5-O6-H13 -178° | 3.49

## O/C=N/CCl

1: H6-O1-C2-N3 1°; C2-N3-C4-Cl5 109° | 0.00
2: H6-O1-C2-N3 -179°; C2-N3-C4-Cl5 -108° | 5.09

## O/C=N/CO

1: H6-O1-C2-N3 0°; C2-N3-C4-O5 116°; N3-C4-O5-H10 51° | 0.00
2: H6-O1-C2-N3 0°; C2-N3-C4-O5 0°; N3-C4-O5-H10 179° | 0.55
3: H6-O1-C2-N3 0°; C2-N3-C4-O5 -180°; N3-C4-O5-H10 180° | 4.90
4: H6-O1-C2-N3 -180°; C2-N3-C4-O5 0°; N3-C4-O5-H10 -179° | 5.09

## O/C=N\CO

1: H6-O1-C2-N3 8°; C2-N3-C4-O5 -33°; N3-C4-O5-H10 -76°; hydrogen bond O1-H···O5 1.83 Å | 0.00
2: H6-O1-C2-N3 0°; C2-N3-C4-O5 0°; N3-C4-O5-H10 178°; hydrogen bond O1-H···O5 1.78 Å | 1.27
3: H6-O1-C2-N3 -180°; C2-N3-C4-O5 179°; N3-C4-O5-H10 1° | 4.08
4: H6-O1-C2-N3 0°; C2-N3-C4-O5 179°; N3-C4-O5-H10 4° | 4.11
5: H6-O1-C2-N3 179°; C2-N3-C4-O5 56°; N3-C4-O5-H10 -66° | 4.80